Bonds broken and formed, calculated (isolated molecules, 298.15 K, bond dissociation enthalpies in kJ/mol, ±2 kJ/mol):

CC(=O)COC[N+](=O)[O-] + chlorine (ClCl) → hydrogen chloride (Cl) + CC(=O)C(Cl)OC[N+](=O)[O-]; broken H-C in CC(=O)COC[N+](=O)[O-] 366.2, Cl-Cl in chlorine (ClCl) 242.0; formed H-Cl in hydrogen chloride (Cl) 431.1, C-Cl in CC(=O)C(Cl)OC[N+](=O)[O-] 298.8; ΔH 608.2 - 729.9 = -121.7 kJ/mol

C=C(O)C[N+](=O)[O-] + hydrogen fluoride (F) → O=[N+]([O-])CC(O)=CF + hydrogen ([H][H]); broken C-H in C=C(O)C[N+](=O)[O-] 483.4, F-H in hydrogen fluoride (F) 570.3; formed C-F in O=[N+]([O-])CC(O)=CF 519.3, H-H in hydrogen ([H][H]) 435.4; ΔH 1053.7 - 954.7 = 99.0 kJ/mol